Effects of one substituent, computed (gas phase, 298.15 K, machine-learned potential, ±2 kJ/mol)

Bond dissociation enthalpy:

substituent,molecule,product,bond dissociation enthalpy (kJ/mol)
dimethylamino,CN(C)CC(O)CP(=O)(O)O,CN(C)CC(O)[CH]P(=O)(O)O + [H],419
methoxy,COCC(O)CP(=O)(O)O,COCC(O)[CH]P(=O)(O)O + [H],419
nitro,O=[N+]([O-])CC(O)CP(=O)(O)O,O=[N+]([O-])CC(O)[CH]P(=O)(O)O + [H],420
ethynyl,C#CCC(O)CP(=O)(O)O,C#CCC(O)[CH]P(=O)(O)O + [H],422
methylthio,CSCC(O)CP(=O)(O)O,CSCC(O)[CH]P(=O)(O)O + [H],424
methyl,CCC(O)CP(=O)(O)O,CCC(O)[CH]P(=O)(O)O + [H],425
H,CC(O)CP(=O)(O)O,CC(O)[CH]P(=O)(O)O + [H],425
tert-butyl,CC(C)(C)CC(O)CP(=O)(O)O,CC(C)(C)CC(O)[CH]P(=O)(O)O + [H],428

Hydrolysis of the C(=O)-N bond with O:

substituent,molecule,product,reaction enthalpy (kJ/mol)
bromo,CN(C=O)CBr,CNCBr + O=CO,17
phenoxy,CN(C=O)COc1ccccc1,CNCOc1ccccc1 + O=CO,31
mercapto,CN(C=O)CS,CNCS + O=CO,34
methylsulfinyl,CN(C=O)CS(C)=O,CNCS(C)=O + O=CO,34
fluoromethyl,CN(C=O)CCF,CNCCF + O=CO,36
tert-butyl,CN(C=O)CC(C)(C)C,CNCC(C)(C)C + O=CO,38
cyclopropyl,CN(C=O)CC1CC1,CNCC1CC1 + O=CO,38
vinyl,C=CCN(C)C=O,C=CCNC + O=CO,38
ethyl,CCCN(C)C=O,CCCNC + O=CO,40
H,CN(C)C=O,CNC + O=CO,40
dimethylphosphino,CN(C=O)CP(C)C,CNCP(C)C + O=CO,40
phenyl,CN(C=O)Cc1ccccc1,CNCc1ccccc1 + O=CO,41